Reaction enthalpies from bond strengths, calculated (gas phase, 298.15 K, bond dissociation enthalpies in kcal/mol, ±0.5 kcal/mol):

CC(C)(O)CCN + chlorine, ClCl -> CC(O)(CCl)CCN + hydrogen chloride, Cl
Broken: C-H in CC(C)(O)CCN 103.1, Cl-Cl in chlorine, ClCl 57.8
Formed: C-Cl in CC(O)(CCl)CCN 87.7, H-Cl in hydrogen chloride, Cl 103.0
ΔH = 160.9 - 190.7 = -29.8 kcal/mol

C=CC(C=O)OC(C)=O + chloromethane, CCl -> methane, C + C=CC(Cl)(C=O)OC(C)=O
Broken: H-C in C=CC(C=O)OC(C)=O 78.3, C-Cl in chloromethane, CCl 83.6
Formed: H-C in methane, C 104.7, C-Cl in C=CC(Cl)(C=O)OC(C)=O 60.3
ΔH = 161.9 - 165.0 = -3.1 kcal/mol